Calculated bond dissociation enthalpy by substituent (isolated molecules, 298.15 K, ±1.9 kJ/mol)

substituent,molecule,product,bond dissociation enthalpy (kJ/mol)
aminomethyl,C#CCCCCCCN,C#CCCC[CH]CCN + [H],409.4
methylsulfonyl,C#CCCCCCS(C)(=O)=O,C#CCCC[CH]CS(C)(=O)=O + [H],409.8
acetamido,C#CCCCCCNC(C)=O,C#CCCC[CH]CNC(C)=O + [H],410.4
hydroxymethyl,C#CCCCCCCO,C#CCCC[CH]CCO + [H],413.9
fluoro,C#CCCCCCF,C#CCCC[CH]CF + [H],419.2

substituent,molecule,product,bond dissociation enthalpy (kJ/mol)
isopropyl,CC(C)CCCCl,CC(C)CC[CH]Cl + [H],406.8
aminomethyl,NCCCCCl,NCCC[CH]Cl + [H],408.6
formyl,O=CCCCCl,O=CCC[CH]Cl + [H],409.8
acetoxy,CC(=O)OCCCCl,CC(=O)OCC[CH]Cl + [H],410.0
methylperoxy,COOCCCCl,COOCC[CH]Cl + [H],410.9

substituent,molecule,product,bond dissociation enthalpy (kJ/mol)
acetyl,CC(=O)c1ccccc1N,CC(=O)c1[c]cccc1N + [H],464.5
dimethylamino,CN(C)c1ccccc1N,CN(C)c1[c]cccc1N + [H],468.6
aminomethyl,NCc1ccccc1N,NCc1[c]cccc1N + [H],469.5
benzyl,Nc1ccccc1Cc1ccccc1,Nc1ccc[c]c1Cc1ccccc1 + [H],470.1
hydroxy,Nc1ccccc1O,Nc1ccc[c]c1O + [H],472.9